# Conformers (calculated, isolated molecules, atoms numbered as in the SMILES, hydrogens last, ±0.1 kcal/mol)

## CC(C)[C@@H]1C[C@@]2(N(C)c3cnoc3)C[C@H](C)C[C@]2(C(C)(C)C)C1

conformer,shape,ΔE (kcal/mol)
1,C1-C2-C4-C5 174°; C5-C6-N7-C8 -110°; C6-N7-C9-C10 5°; C17-C18-C19-C20 -175°,0.00
2,C1-C2-C4-C5 -64°; C5-C6-N7-C8 -122°; C6-N7-C9-C10 -12°; C17-C18-C19-C20 -63°,3.47
3,C1-C2-C4-C5 61°; C5-C6-N7-C8 -121°; C6-N7-C9-C10 173°; C17-C18-C19-C20 171°,4.31
4,C1-C2-C4-C5 -62°; C5-C6-N7-C8 68°; C6-N7-C9-C10 -176°; C17-C18-C19-C20 60°,4.76

## CC(C)[C@@H]1C[C@]2(N(C)c3cnoc3)C[C@@H](C)C[C@@]2(C(C)(C)C)C1

conformer,shape,ΔE (kcal/mol)
1,C1-C2-C4-C5 -176°; C5-C6-N7-C8 93°; C6-N7-C9-C10 -9°; C17-C18-C19-C20 -164°,0.00
2,C1-C2-C4-C5 -175°; C5-C6-N7-C8 92°; C6-N7-C9-C10 176°; C17-C18-C19-C20 -38°,0.65
3,C1-C2-C4-C5 -174°; C5-C6-N7-C8 92°; C6-N7-C9-C10 -180°; C17-C18-C19-C20 -35°,3.99

## CC(C)[C@@H]1C[C@]2(N(C)c3cnoc3)C[C@@H](C)C[C@]2(C(C)(C)C)C1

conformer,shape,ΔE (kcal/mol)
1,C1-C2-C4-C5 -178°; C5-C6-N7-C8 41°; C6-N7-C9-C10 69°; C17-C18-C19-C20 58°,0.00
2,C1-C2-C4-C5 66°; C5-C6-N7-C8 40°; C6-N7-C9-C10 69°; C17-C18-C19-C20 180°,1.11
3,C1-C2-C4-C5 176°; C5-C6-N7-C8 -170°; C6-N7-C9-C10 146°; C17-C18-C19-C20 62°,1.23
4,C1-C2-C4-C5 -68°; C5-C6-N7-C8 -169°; C6-N7-C9-C10 142°; C17-C18-C19-C20 -57°,2.72

## CC(=O)N[C@@H]1CC[C@@H]1CC(=O)O

conformer,shape,ΔE (kcal/mol)
1,C1-C2-N4-C5 -177°; C2-N4-C5-C6 -144°; C7-C8-C9-C10 -43°; C8-C9-C10-O11 -82°; C9-C10-O12-H25 -179°; hydrogen bond N4-H···O11 2.10 Å,0.00
2,C1-C2-N4-C5 -174°; C2-N4-C5-C6 -177°; C7-C8-C9-C10 -174°; C8-C9-C10-O11 120°; C9-C10-O12-H25 175°,0.18
3,C1-C2-N4-C5 -172°; C2-N4-C5-C6 -62°; C7-C8-C9-C10 -180°; C8-C9-C10-O11 24°; C9-C10-O12-H25 -178°; hydrogen bond N4-H···O11 2.04 Å,0.40
4,C1-C2-N4-C5 -174°; C2-N4-C5-C6 -174°; C7-C8-C9-C10 -43°; C8-C9-C10-O11 -22°; C9-C10-O12-H25 177°; hydrogen bond N4-H···O11 2.30 Å,0.70
5,C1-C2-N4-C5 177°; C2-N4-C5-C6 176°; C7-C8-C9-C10 74°; C8-C9-C10-O11 2°; C9-C10-O12-H25 -179°,1.31

## CC(=O)N[C@@H]1CC[C@H]1CC(=O)O

conformer,shape,ΔE (kcal/mol)
1,C1-C2-N4-C5 -178°; C2-N4-C5-C6 -179°; C7-C8-C9-C10 58°; C8-C9-C10-O11 -94°; C9-C10-O12-H25 -4°; hydrogen bond O12-H···O3 1.77 Å,0.00
2,C1-C2-N4-C5 -178°; C2-N4-C5-C6 -63°; C7-C8-C9-C10 175°; C8-C9-C10-O11 0°; C9-C10-O12-H25 -180°; hydrogen bond N4-H···O11 2.19 Å,1.43
3,C1-C2-N4-C5 -167°; C2-N4-C5-C6 -167°; C7-C8-C9-C10 -180°; C8-C9-C10-O11 21°; C9-C10-O12-H25 179°,1.57
4,C1-C2-N4-C5 180°; C2-N4-C5-C6 -175°; C7-C8-C9-C10 -71°; C8-C9-C10-O11 -6°; C9-C10-O12-H25 179°,2.53
5,C1-C2-N4-C5 178°; C2-N4-C5-C6 -161°; C7-C8-C9-C10 -161°; C8-C9-C10-O11 98°; C9-C10-O12-H25 2°; hydrogen bond O12-H···O3 1.79 Å,2.60

## C#CC[C@@H](CC=O)COc1ccccc1

conformer,shape,ΔE (kcal/mol)
1,C2-C3-C4-C5 176°; C3-C4-C5-C6 -72°; C4-C5-C6-O7 -3°; C3-C4-C8-O9 -65°; C4-C8-O9-C10 -179°,0.00
2,C2-C3-C4-C5 176°; C3-C4-C5-C6 -71°; C4-C5-C6-O7 -3°; C3-C4-C8-O9 176°; C4-C8-O9-C10 178°,0.40
3,C2-C3-C4-C5 -61°; C3-C4-C5-C6 -70°; C4-C5-C6-O7 -2°; C3-C4-C8-O9 176°; C4-C8-O9-C10 -77°,0.48
4,C2-C3-C4-C5 59°; C3-C4-C5-C6 64°; C4-C5-C6-O7 4°; C3-C4-C8-O9 69°; C4-C8-O9-C10 -179°,0.71
5,C2-C3-C4-C5 170°; C3-C4-C5-C6 63°; C4-C5-C6-O7 -3°; C3-C4-C8-O9 177°; C4-C8-O9-C10 -180°,0.87